Bonds broken and formed (computed, gas phase, 298.15 K, bond dissociation enthalpies in kJ/mol, ±1.9 kJ/mol)

CC(N)(C#N)CN + hydrogen ([H][H]) -> CC(N)C#N + methylamine (CN); broken C-C in CC(N)(C#N)CN 290, H-H in hydrogen ([H][H]) 435; formed C-H in CC(N)C#N 347, C-H in methylamine (CN) 388; ΔH 725 - 735 = -10 kJ/mol

CC(N)(C#N)CO + chlorine (ClCl) -> hydrogen chloride (Cl) + N#CC(N)(CO)CCl; broken H-C in CC(N)(C#N)CO 435, Cl-Cl in chlorine (ClCl) 242; formed H-Cl in hydrogen chloride (Cl) 431, C-Cl in N#CC(N)(CO)CCl 357; ΔH 677 - 788 = -111 kJ/mol

CC(N)(Cl)C#N + hydrogen ([H][H]) -> CC(N)C#N + hydrogen chloride (Cl); broken C-Cl in CC(N)(Cl)C#N 281, H-H in hydrogen ([H][H]) 435; formed C-H in CC(N)C#N 347, Cl-H in hydrogen chloride (Cl) 431; ΔH 716 - 778 = -62 kJ/mol

CCC(C)(N)C#N + chlorine (ClCl) -> hydrogen chloride (Cl) + CCC(N)(C#N)CCl; broken H-C in CCC(C)(N)C#N 434, Cl-Cl in chlorine (ClCl) 242; formed H-Cl in hydrogen chloride (Cl) 431, C-Cl in CCC(N)(C#N)CCl 357; ΔH 676 - 788 = -112 kJ/mol